**Calculated conformers of CC(C)(C)CCCB(O)O (gas phase, atoms numbered as in the SMILES, hydrogens last, from a machine-learned potential, ±0.4 kJ/mol)**

| conformer | shape | ΔE (kJ/mol) |
| --- | --- | --- |
| 1 | C1-C2-C5-C6 -177°; C2-C5-C6-C7 -176°; C5-C6-C7-B8 69°; C6-C7-B8-O9 -157°; C7-B8-O9-H26 3° | 0.00 |
| 2 | C1-C2-C5-C6 62°; C2-C5-C6-C7 -179°; C5-C6-C7-B8 -180°; C6-C7-B8-O9 -90°; C7-B8-O9-H26 -3° | 11.78 |
| 3 | C1-C2-C5-C6 -60°; C2-C5-C6-C7 -179°; C5-C6-C7-B8 68°; C6-C7-B8-O9 -158°; C7-B8-O9-H26 -177° | 11.92 |
| 4 | C1-C2-C5-C6 -67°; C2-C5-C6-C7 -95°; C5-C6-C7-B8 -179°; C6-C7-B8-O9 -178°; C7-B8-O9-H26 -180° | 21.20 |